## Computed geometry (isolated molecules, Å, at the energy minimum)

40
C12H19N5OS2Si
H -0.841 2.041 2.688
H -5.633 -3.593 -1.054
C 2.882 1.912 -1.664
N 3.473 -0.352 -1.001
C 0.361 3.255 0.147
H 0.347 3.474 -0.920
C -2.153 -2.914 -0.252
H 0.978 -1.264 2.367
S -0.460 -2.972 -0.601
O 3.982 3.190 -3.080
C -4.819 -3.213 -0.443
C 2.621 0.712 -0.899
H -1.421 1.384 -1.360
Si 0.132 1.437 0.522
H 4.287 -0.352 -1.589
H 2.225 2.767 -1.567
N -2.607 1.215 0.354
C 1.901 -0.937 0.446
H 0.798 1.422 2.909
H -0.481 3.787 0.594
S -3.315 -3.576 -1.364
H -4.922 -2.142 -0.297
C 3.045 -1.357 -0.189
N -1.331 -1.909 1.548
H -0.551 0.305 2.643
H 1.699 -2.686 1.631
H 1.279 3.660 0.574
H -3.437 1.006 -0.186
C 1.604 0.400 0.000
H 4.768 3.097 -3.622
H 3.581 -2.288 -0.112
C -1.401 0.848 -0.407
H -1.341 -0.217 -0.657
N -2.452 -2.340 0.878
C -0.227 -2.164 0.917
H -4.800 -3.715 0.518
H -2.664 0.638 1.185
C -0.136 1.273 2.365
N 3.899 1.948 -2.441
C 1.130 -1.779 1.419

Structure: CSc1nnc(Cc2c[nH]c(/C=N/O)c2[Si](C)(C)CN)s1

19
C6H7BrF3NO
F 2.263 1.116 -2.095
C -0.476 -0.513 -0.283
H -2.235 -1.807 2.423
H -2.176 -2.583 0.825
C -1.491 -0.576 0.849
C 1.839 1.804 -1.007
H -1.272 1.498 -0.823
H -0.544 -1.413 -0.890
C 0.979 -0.186 0.138
F 2.896 1.947 -0.219
C -0.451 0.823 -1.042
H -0.684 -2.357 1.733
H 1.732 -0.753 -0.405
H -0.301 0.703 -2.114
F 1.444 2.993 -1.446
O -2.144 0.393 1.155
Br 1.479 -0.353 2.008
N 0.795 1.177 -0.319
C -1.654 -1.915 1.512

Structure: CC(=O)[C@H]1CN(C(F)(F)F)[C@H]1Br

19
C6H7BrF3NO
H 0.153 1.226 0.816
H -0.716 0.184 -1.794
F 2.250 2.560 -0.801
C -1.564 -1.359 1.980
Br 2.151 0.146 1.773
F 0.174 2.576 -1.346
C 1.319 1.867 -1.446
H -2.585 -1.226 2.323
C 0.766 0.405 0.446
C -1.440 -0.925 0.546
C -0.031 -0.840 0.007
N 1.227 0.570 -0.922
F 1.621 1.810 -2.738
C 0.167 -0.341 -1.431
H -0.870 -0.800 2.609
H 0.528 -1.746 0.230
H -1.284 -2.411 2.058
O -2.394 -0.643 -0.143
H 0.527 -1.053 -2.166

Structure: CC(=O)[C@H]1CN(C(F)(F)F)[C@@H]1Br